Computed bond dissociation enthalpies (gas phase, 298.15 K, from a machine-learned potential, ±0.5 kcal/mol)

**CCOc1cnon1**

bond: radicals formed, bond dissociation enthalpy (kcal/mol)
- C-C: [CH3] (methyl radical) + [CH2]Oc1cnon1, 91.5
- C-O: [CH2]C (ethyl radical) + [O]c1cnon1, 73.8
- C-O: CC[O] + [c]1cnon1, 110.0
- C-H: [CH2]COc1cnon1 + [H] (hydrogen atom), 103.4
- C-H: C[CH]Oc1cnon1 + [H] (hydrogen atom), 98.5
- C-H: CCOc1[c]non1 + [H] (hydrogen atom), 120.0

**CCOc1cnsn1**

- C-C: [CH3] (methyl radical) + [CH2]Oc1cnsn1, 90.5
- C-O: [CH2]C (ethyl radical) + [O]c1cnsn1, 71.5
- C-O: CC[O] + [c]1cnsn1, 106.7
- C-H: [CH2]COc1cnsn1 + [H] (hydrogen atom), 102.9
- C-H: C[CH]Oc1cnsn1 + [H] (hydrogen atom), 97.7
- C-H: CCOc1[c]nsn1 + [H] (hydrogen atom), 113.7

**CCOc1coc(C(C)C)n1**

- C-C: [CH3] (methyl radical) + [CH2]Oc1coc(C(C)C)n1, 89.3
- C-O: [CH2]C (ethyl radical) + CC(C)c1nc([O])co1, 60.6
- C-O: CC[O] + CC(C)c1n[c]co1, 107.2
- C-C: CCOc1co[c]n1 + C[CH]C (isopropyl radical), 111.0
- C-C: C[CH]c1nc(OCC)co1 + [CH3] (methyl radical), 74.2
- C-H: [CH2]COc1coc(C(C)C)n1 + [H] (hydrogen atom), 102.7
- C-H: C[CH]Oc1coc(C(C)C)n1 + [H] (hydrogen atom), 96.7
- C-H: CCOc1[c]oc(C(C)C)n1 + [H] (hydrogen atom), 121.8
- C-H: CCOc1coc([C](C)C)n1 + [H] (hydrogen atom), 82.2
- C-H: [CH2]C(C)c1nc(OCC)co1 + [H] (hydrogen atom), 102.9